Calculated bond dissociation enthalpies (gas phase, 298.15 K, from a machine-learned potential, ±2 kJ/mol)

CN(C)c1ccc2nc(CO)[nH]c2c1:

bond: radicals formed; bond dissociation enthalpy (kJ/mol)
C-H: CN(C)c1c[c]c2nc(CO)[nH]c2c1 + hydrogen atom ([H]); 478
C-H: CN(C)c1[c]c2[nH]c(CO)nc2cc1 + hydrogen atom ([H]); 472
C-H: CN(C)c1[c]cc2nc(CO)[nH]c2c1 + hydrogen atom ([H]); 467
C-C: CN(C)c1ccc2n[c][nH]c2c1 + [CH2]O; 443
O-H: CN(C)c1ccc2nc(C[O])[nH]c2c1 + hydrogen atom ([H]); 439
C-N: C[N]C + OCc1nc2cc[c]cc2[nH]1; 393
C-H: [CH2]N(C)c1ccc2nc(CO)[nH]c2c1 + hydrogen atom ([H]); 383
N-H: CN(C)c1ccc2c(c1)[N]C(CO)=N2 + hydrogen atom ([H]); 370
C-O: [CH2]c1nc2ccc(N(C)C)cc2[nH]1 + hydroxyl radical ([OH]); 340
C-H: CN(C)c1ccc2nc([CH]O)[nH]c2c1 + hydrogen atom ([H]); 340
C-N: methyl radical ([CH3]) + C[N]c1ccc2nc(CO)[nH]c2c1; 283

CN(C)c1ccc2nc(O)[nH]c2c1:

C-O: CN(C)c1ccc2n[c][nH]c2c1 + hydroxyl radical ([OH]); 502
C-H: CN(C)c1c[c]c2nc(O)[nH]c2c1 + hydrogen atom ([H]); 476
C-H: CN(C)c1[c]c2[nH]c(O)nc2cc1 + hydrogen atom ([H]); 471
C-H: CN(C)c1[c]cc2nc(O)[nH]c2c1 + hydrogen atom ([H]); 466
C-N: C[N]C + Oc1nc2cc[c]cc2[nH]1; 390
C-H: [CH2]N(C)c1ccc2nc(O)[nH]c2c1 + hydrogen atom ([H]); 376
N-H: CN(C)c1ccc2c(c1)[N]C(O)=N2 + hydrogen atom ([H]); 355
O-H: CN(C)c1ccc2nc([O])[nH]c2c1 + hydrogen atom ([H]); 311
C-N: methyl radical ([CH3]) + C[N]c1ccc2nc(O)[nH]c2c1; 279

CN(C)c1ccc2nc[nH]c2c1:

C-H: CN(C)c1ccc2n[c][nH]c2c1 + hydrogen atom ([H]); 481
C-H: CN(C)c1c[c]c2nc[nH]c2c1 + hydrogen atom ([H]); 477
C-H: CN(C)c1[c]c2[nH]cnc2cc1 + hydrogen atom ([H]); 468
C-H: CN(C)c1[c]cc2nc[nH]c2c1 + hydrogen atom ([H]); 463
C-N: C[N]C + [c]1ccc2nc[nH]c2c1; 389
C-H: [CH2]N(C)c1ccc2nc[nH]c2c1 + hydrogen atom ([H]); 373
N-H: CN(C)c1ccc2c(c1)[N]C=N2 + hydrogen atom ([H]); 372
C-N: methyl radical ([CH3]) + C[N]c1ccc2nc[nH]c2c1; 280